**Conformers of N#CCOC(=N)CCl (computed, isolated molecules, atoms numbered as in the SMILES, hydrogens last, from a machine-learned potential, ±0.1 kcal/mol)**

| conformer | shape | energy above the lowest (kcal/mol) |
| --- | --- | --- |
| 1 | C2-C3-O4-C5 -180°; C3-O4-C5-N6 0°; O4-C5-C7-Cl8 -180° | 0.00 |
| 2 | C2-C3-O4-C5 -76°; C3-O4-C5-N6 -3°; O4-C5-C7-Cl8 177° | 0.07 |
| 3 | C2-C3-O4-C5 -74°; C3-O4-C5-N6 8°; O4-C5-C7-Cl8 66° | 5.13 |
| 4 | C2-C3-O4-C5 -180°; C3-O4-C5-N6 -4°; O4-C5-C7-Cl8 -71° | 6.21 |
| 5 | C2-C3-O4-C5 -68°; C3-O4-C5-N6 163°; O4-C5-C7-Cl8 -66° | 6.89 |